**Conformers (computed, gas phase, atoms numbered as in the SMILES, hydrogens last, machine-learned potential, ±0.1 kcal/mol)**

**CC(=O)C[C@H](Br)c1ccco1**

conformer	shape	energy above the lowest (kcal/mol)
1	C1-C2-C4-C5 148°; C2-C4-C5-Br6 -69°; C4-C5-C7-C8 -137°	0.00
2	C1-C2-C4-C5 -161°; C2-C4-C5-Br6 -170°; C4-C5-C7-C8 -137°	0.02
3	C1-C2-C4-C5 155°; C2-C4-C5-Br6 -69°; C4-C5-C7-C8 64°	2.05
4	C1-C2-C4-C5 -101°; C2-C4-C5-Br6 -176°; C4-C5-C7-C8 83°	2.37

**CC(=O)CC[C@H](Br)C(C)=O**

conformer	shape	energy above the lowest (kcal/mol)
1	C1-C2-C4-C5 174°; C2-C4-C5-C6 -64°; C4-C5-C6-Br7 -61°; C5-C6-C8-C9 -160°	0.00
2	C1-C2-C4-C5 159°; C2-C4-C5-C6 -82°; C4-C5-C6-Br7 -178°; C5-C6-C8-C9 84°	0.16
3	C1-C2-C4-C5 -91°; C2-C4-C5-C6 -53°; C4-C5-C6-Br7 -162°; C5-C6-C8-C9 -156°	0.42
4	C1-C2-C4-C5 176°; C2-C4-C5-C6 66°; C4-C5-C6-Br7 -178°; C5-C6-C8-C9 -163°	0.46

**CC(=O)CC[C@H](S)Br**

conformer	shape	energy above the lowest (kcal/mol)
1	C1-C2-C4-C5 -172°; C2-C4-C5-C6 62°; C4-C5-C6-S7 -177°; C5-C6-S7-H17 -55°	0.00
2	C1-C2-C4-C5 172°; C2-C4-C5-C6 -64°; C4-C5-C6-S7 -60°; C5-C6-S7-H17 175°	0.72
3	C1-C2-C4-C5 -176°; C2-C4-C5-C6 67°; C4-C5-C6-S7 -178°; C5-C6-S7-H17 61°	0.97
4	C1-C2-C4-C5 -159°; C2-C4-C5-C6 89°; C4-C5-C6-S7 -55°; C5-C6-S7-H17 -47°	0.99
5	C1-C2-C4-C5 -180°; C2-C4-C5-C6 176°; C4-C5-C6-S7 59°; C5-C6-S7-H17 172°	1.08

17
CC(=O)CC[C@H](S)Br conformer 1, 0.00 kcal/mol
C 1.1932 2.0648 1.3204
C 0.1264 1.1141 0.8476
O -1.0231 1.4655 0.6879
C 0.5692 -0.3094 0.5853
C -0.4959 -1.1792 -0.0614
C -0.9553 -0.7119 -1.4327
S -2.2625 -1.7235 -2.1205
Br 0.5831 -0.5779 -2.6566
H 0.7517 3.0228 1.5751
H 1.7162 1.6500 2.1820
H 1.9316 2.1984 0.5288
H 1.4811 -0.2871 -0.0140
H 0.8545 -0.7380 1.5504
H -1.3861 -1.1971 0.5684
H -0.1272 -2.2027 -0.1446
H -1.3540 0.2963 -1.3877
H -1.6030 -2.8851 -2.0286

17
CC(=O)CC[C@H](S)Br conformer 2, 0.72 kcal/mol
C -0.8394 2.2574 -1.0491
C -0.7575 0.7740 -0.8080
O -1.7477 0.0803 -0.7251
C 0.6355 0.1941 -0.6784
C 0.6602 -1.2642 -0.2401
C 0.0874 -1.4881 1.1506
S 1.0335 -0.5649 2.3717
Br 0.0940 -3.4115 1.5296
H -0.2113 2.5412 -1.8933
H -1.8687 2.5473 -1.2327
H -0.4603 2.7841 -0.1725
H 1.1130 0.2876 -1.6580
H 1.2136 0.8300 -0.0051
H 1.6846 -1.6373 -0.2634
H 0.0726 -1.8634 -0.9335
H -0.9584 -1.2111 1.1930
H 0.2489 -0.8553 3.4140

17
CC(=O)CC[C@H](S)Br conformer 3, 0.97 kcal/mol
C -0.0093 -0.0844 -2.7036
C -0.4283 -0.1412 -1.2591
O -1.2888 -0.9021 -0.8705
C 0.2798 0.8083 -0.3156
C -0.1244 0.6348 1.1385
C 0.3104 -0.6854 1.7438
S -0.2421 -0.8996 3.4537
Br 2.2589 -0.8055 1.8131
H 1.0438 -0.3533 -2.7894
H -0.1137 0.9312 -3.0856
H -0.6133 -0.7675 -3.2919
H 1.3581 0.6874 -0.4429
H 0.0538 1.8248 -0.6484
H -1.2132 0.6711 1.2126
H 0.2775 1.4457 1.7450
H -0.0005 -1.5308 1.1418
H -1.5486 -0.8336 3.1585

17
CC(=O)CC[C@H](S)Br conformer 4, 0.99 kcal/mol
C 1.7876 0.8507 -1.5662
C 1.1776 -0.1330 -0.6073
O 1.8326 -0.6971 0.2410
C -0.3046 -0.4079 -0.7881
C -0.9875 -0.9717 0.4513
C -1.5306 0.1161 1.3647
S -0.3391 1.3489 1.8879
Br -2.4301 -0.7513 2.8819
H 2.8701 0.8230 -1.4956
H 1.4666 0.6431 -2.5869
H 1.4292 1.8487 -1.3087
H -0.7981 0.4976 -1.1471
H -0.3689 -1.1319 -1.6060
H -1.8249 -1.6080 0.1671
H -0.2782 -1.5872 1.0042
H -2.3233 0.6779 0.8764
H 0.6217 0.4821 2.2314

**CC(=O)N[C@H](Br)CBr**

conformer	shape	energy above the lowest (kcal/mol)
1	C1-C2-N4-C5 178°; C2-N4-C5-Br6 -91°; N4-C5-C7-Br8 -64°	0.00
2	C1-C2-N4-C5 -12°; C2-N4-C5-Br6 -82°; N4-C5-C7-Br8 -66°	1.37
3	C1-C2-N4-C5 -173°; C2-N4-C5-Br6 70°; N4-C5-C7-Br8 -62°	1.38
4	C1-C2-N4-C5 -16°; C2-N4-C5-Br6 -75°; N4-C5-C7-Br8 56°	2.12
5	C1-C2-N4-C5 177°; C2-N4-C5-Br6 -150°; N4-C5-C7-Br8 -173°	2.84

15
CC(=O)N[C@H](Br)CBr conformer 1, 0.00 kcal/mol
C 2.2998 0.4026 -0.9851
C 0.8355 0.7140 -0.8288
O 0.2436 1.4941 -1.5420
N 0.1911 0.0081 0.1631
C -1.1694 0.2247 0.4444
Br -1.4134 1.6197 1.8488
C -1.8744 -0.9962 0.9758
Br -1.9079 -2.3933 -0.3758
H 2.7297 -0.0690 -0.1043
H 2.4190 -0.2674 -1.8350
H 2.8282 1.3253 -1.2043
H 0.7371 -0.5338 0.8099
H -1.6458 0.6500 -0.4313
H -2.9051 -0.7720 1.2205
H -1.3681 -1.4068 1.8442

15
CC(=O)N[C@H](Br)CBr conformer 2, 1.37 kcal/mol
C -0.7655 -1.0465 -1.7188
C -1.4699 -0.1767 -0.7140
O -2.6519 0.0812 -0.7657
N -0.6935 0.3587 0.2981
C 0.6207 -0.0075 0.6073
Br 0.7095 -1.6724 1.7402
C 1.3559 1.0362 1.4087
Br 1.6029 2.6425 0.3439
H 0.0300 -0.4943 -2.2184
H -1.4963 -1.3687 -2.4512
H -0.3255 -1.9162 -1.2314
H -1.2282 0.8471 1.0009
H 1.1703 -0.2928 -0.2806
H 2.3427 0.6878 1.6851
H 0.7989 1.3214 2.2960

15
CC(=O)N[C@H](Br)CBr conformer 3, 1.38 kcal/mol
C -1.0345 -0.2342 -2.2097
C -0.1884 -0.4292 -0.9787
O 0.4422 -1.4431 -0.7689
N -0.1729 0.6385 -0.1122
C 0.6632 0.7258 1.0272
Br 2.5756 0.9514 0.5292
C 0.6196 -0.4515 1.9735
Br -1.1795 -0.6387 2.6896
H -1.7450 0.5836 -2.1134
H -0.3723 -0.0326 -3.0504
H -1.5662 -1.1587 -2.4131
H -0.6036 1.4909 -0.4206
H 0.4278 1.6440 1.5529
H 1.2695 -0.2676 2.8201
H 0.8645 -1.3787 1.4745

15
CC(=O)N[C@H](Br)CBr conformer 4, 2.12 kcal/mol
C -2.0372 -0.3385 -0.7067
C -0.7674 -0.0286 -1.4517
O -0.7209 0.1231 -2.6517
N 0.3947 0.0498 -0.7009
C 0.4491 0.1752 0.6964
Br -0.0074 2.0138 1.3417
C 1.7948 -0.2158 1.2622
Br 3.2573 0.7769 0.4714
H -1.9516 -1.2802 -0.1650
H -2.2593 0.4499 0.0123
H -2.8415 -0.4098 -1.4295
H 1.1863 0.4091 -1.2168
H -0.3180 -0.4304 1.1683
H 1.9875 -1.2622 1.0409
H 1.8336 -0.0323 2.3291

**CC(=O)N[C@H](Br)CCCl**

conformer	shape	energy above the lowest (kcal/mol)
1	C1-C2-N4-C5 -14°; C2-N4-C5-Br6 -77°; N4-C5-C7-C8 -176°; C5-C7-C8-Cl9 60°	0.00
2	C1-C2-N4-C5 -15°; C2-N4-C5-Br6 -81°; N4-C5-C7-C8 -61°; C5-C7-C8-Cl9 -61°	0.05
3	C1-C2-N4-C5 179°; C2-N4-C5-Br6 -89°; N4-C5-C7-C8 -57°; C5-C7-C8-Cl9 85°	0.43
4	C1-C2-N4-C5 -169°; C2-N4-C5-Br6 72°; N4-C5-C7-C8 -168°; C5-C7-C8-Cl9 61°	0.68
5	C1-C2-N4-C5 -13°; C2-N4-C5-Br6 -75°; N4-C5-C7-C8 68°; C5-C7-C8-Cl9 -71°	1.35

18
CC(=O)N[C@H](Br)CCCl conformer 1, 0.00 kcal/mol
C -1.9779 1.7570 0.1610
C -1.2990 1.4663 -1.1490
O -1.6054 1.9992 -2.1930
N -0.2950 0.5128 -1.1316
C 0.3342 0.0087 0.0196
Br 1.6787 1.3090 0.7635
C 1.0375 -1.3023 -0.2647
C 1.6611 -1.9583 0.9466
Cl 0.4258 -2.3278 2.1855
H -1.2646 2.1643 0.8771
H -2.4065 0.8502 0.5863
H -2.7655 2.4785 -0.0224
H 0.2136 0.4605 -2.0019
H -0.3691 -0.0872 0.8376
H 1.8207 -1.1371 -1.0086
H 0.2950 -1.9741 -0.6998
H 2.3969 -1.3162 1.4191
H 2.1195 -2.9035 0.6746

18
CC(=O)N[C@H](Br)CCCl conformer 2, 0.05 kcal/mol
C -0.6136 1.2115 -2.0871
C -1.4441 1.0755 -0.8410
O -2.4496 1.7191 -0.6355
N -0.9911 0.1816 0.1149
C -0.0172 -0.8131 -0.0952
Br -0.7811 -2.4486 -0.9592
C 0.6469 -1.2474 1.1957
C 1.3754 -0.1040 1.8756
Cl 2.6784 0.5418 0.8334
H -0.6057 0.2733 -2.6419
H 0.4152 1.4740 -1.8430
H -1.0541 1.9910 -2.6974
H -1.6615 0.0262 0.8541
H 0.7148 -0.4779 -0.8182
H 1.3386 -2.0597 0.9829
H -0.1132 -1.6333 1.8798
H 1.8494 -0.4384 2.7927
H 0.7124 0.7285 2.0892

18
CC(=O)N[C@H](Br)CCCl conformer 3, 0.43 kcal/mol
C -2.8077 0.4508 -0.3043
C -1.4468 0.4496 -0.9483
O -1.1711 1.0913 -1.9400
N -0.5058 -0.3082 -0.2911
C 0.8083 -0.4351 -0.7785
Br 0.9780 -1.9690 -2.0420
C 1.8468 -0.6347 0.3078
C 1.8584 0.4812 1.3411
Cl 0.6440 0.2293 2.6345
H -3.0884 -0.5423 0.0421
H -3.5346 0.8112 -1.0237
H -2.7952 1.1207 0.5550
H -0.7898 -0.8731 0.4902
H 1.0182 0.4207 -1.4114
H 2.8232 -0.6701 -0.1755
H 1.7009 -1.5963 0.8001
H 2.8175 0.5239 1.8465
H 1.6443 1.4501 0.8974

18
CC(=O)N[C@H](Br)CCCl conformer 4, 0.68 kcal/mol
C 2.9007 0.8221 0.8489
C 1.6977 0.2387 0.1527
O 1.7654 -0.2938 -0.9339
N 0.5164 0.3577 0.8514
C -0.6902 -0.3051 0.4974
Br -0.5769 -2.2569 0.8840
C -1.1284 -0.1029 -0.9402
C -2.5384 -0.5793 -1.2044
Cl -3.7366 0.3096 -0.2100
H 3.4631 0.0065 1.3018
H 2.6370 1.5401 1.6222
H 3.5341 1.2975 0.1065
H 0.5976 0.6284 1.8159
H -1.4668 0.0268 1.1781
H -0.4451 -0.6204 -1.6090
H -1.0576 0.9658 -1.1528
H -2.6610 -1.6319 -0.9690
H -2.8109 -0.4029 -2.2395

**CC(=O)N[C@H](Br)CCl**

conformer	shape	energy above the lowest (kcal/mol)
1	C1-C2-N4-C5 178°; C2-N4-C5-Br6 -91°; N4-C5-C7-Cl8 -63°	0.00
2	C1-C2-N4-C5 -13°; C2-N4-C5-Br6 -82°; N4-C5-C7-Cl8 -66°	1.39
3	C1-C2-N4-C5 -173°; C2-N4-C5-Br6 70°; N4-C5-C7-Cl8 -62°	1.44
4	C1-C2-N4-C5 -16°; C2-N4-C5-Br6 -75°; N4-C5-C7-Cl8 55°	1.87
5	C1-C2-N4-C5 -165°; C2-N4-C5-Br6 72°; N4-C5-C7-Cl8 -160°	2.83

15
CC(=O)N[C@H](Br)CCl conformer 1, 0.00 kcal/mol
C -1.0015 2.2616 -0.5555
C -0.1804 1.0426 -0.8809
O 0.5114 0.9530 -1.8713
N -0.2324 0.0369 0.0592
C 0.4488 -1.1776 -0.1366
Br -0.6979 -2.5272 -1.0458
C 0.8867 -1.8320 1.1518
Cl 2.0631 -0.7956 2.0010
H -1.4258 2.6488 -1.4766
H -0.3420 3.0209 -0.1381
H -1.7951 2.0572 0.1597
H -0.9103 0.0961 0.7986
H 1.2652 -1.0132 -0.8302
H 0.0422 -1.9905 1.8176
H 1.3681 -2.7809 0.9470

15
CC(=O)N[C@H](Br)CCl conformer 2, 1.39 kcal/mol
C -0.7495 -1.9116 -0.6426
C 0.6530 -1.4714 -0.3232
O 1.6124 -2.2078 -0.3802
N 0.8180 -0.1573 0.0762
C -0.1401 0.8577 -0.0228
Br -0.2097 1.6789 -1.8570
C 0.1289 2.0154 0.9096
Cl -0.0350 1.4825 2.6019
H -1.1550 -1.3329 -1.4724
H -0.7150 -2.9610 -0.9122
H -1.4024 -1.7795 0.2198
H 1.7851 0.1122 0.1798
H -1.1414 0.4676 0.1085
H -0.5869 2.8109 0.7412
H 1.1375 2.3967 0.7733

15
CC(=O)N[C@H](Br)CCl conformer 3, 1.44 kcal/mol
C -2.4001 -0.0156 -0.4904
C -0.9022 0.1134 -0.5883
O -0.3212 0.2232 -1.6467
N -0.2413 0.1072 0.6177
C 1.1460 0.3491 0.7684
Br 1.6199 2.2418 0.4028
C 2.0570 -0.4873 -0.1058
Cl 1.8413 -2.2124 0.2993
H -2.8409 0.9595 -0.6916
H -2.7359 -0.3632 0.4838
H -2.7377 -0.7033 -1.2598
H -0.8001 0.1579 1.4501
H 1.4028 0.2166 1.8132
H 1.8227 -0.3561 -1.1536
H 3.0898 -0.2309 0.1009

15
CC(=O)N[C@H](Br)CCl conformer 4, 1.87 kcal/mol
C -1.1030 -1.1576 1.4740
C -0.5294 0.2320 1.5340
O -0.5851 0.9325 2.5197
N 0.0573 0.7155 0.3757
C 0.4388 -0.0666 -0.7263
Br 2.1101 -1.1175 -0.4035
C 0.6258 0.7627 -1.9777
Cl 1.7750 2.0955 -1.7357
H -0.3168 -1.8855 1.2738
H -1.5634 -1.3715 2.4318
H -1.8517 -1.2360 0.6862
H 0.5618 1.5811 0.5080
H -0.2919 -0.8437 -0.9234
H -0.3273 1.2110 -2.2482
H 0.9994 0.1481 -2.7885